**Conformers, calculated (isolated molecules, atoms numbered as in the SMILES, hydrogens last, machine-learned potential, ±0.004 eV)**

O/N=C\c1c(/C(=C\NO)C(F)(F)F)ncc2cnnnc12

| conformer | shape | ΔE (eV) |
| --- | --- | --- |
| 1 | H22-O1-N2-C3 -173°; N2-C3-C4-C5 -116°; C4-C5-C6-C7 65°; C6-C7-N8-O9 25°; C7-N8-O9-H26 -111°; hydrogen bond O9-H···O1 1.86 Å | 0.000 |
| 2 | H22-O1-N2-C3 178°; N2-C3-C4-C5 110°; C4-C5-C6-C7 -67°; C6-C7-N8-O9 155°; C7-N8-O9-H26 121°; hydrogen bond N8-H···O1 2.09 Å | 0.100 |
| 3 | H22-O1-N2-C3 -173°; N2-C3-C4-C5 -120°; C4-C5-C6-C7 52°; C6-C7-N8-O9 151°; C7-N8-O9-H26 121°; hydrogen bond N8-H···O1 2.30 Å | 0.149 |
| 4 | H22-O1-N2-C3 -178°; N2-C3-C4-C5 60°; C4-C5-C6-C7 -154°; C6-C7-N8-O9 151°; C7-N8-O9-H26 120°; hydrogen bond N8-H···N14 2.10 Å | 0.182 |

CC(=O)c1cc(N[C@@H]2CCCNC2)ccc1C(C)C

| conformer | shape | ΔE (eV) |
| --- | --- | --- |
| 1 | C1-C2-C4-C5 28°; C5-C6-N7-C8 166°; C6-N7-C8-C9 -152°; C15-C16-C17-C18 86°; N7 on C8 equatorial | 0.000 |
| 2 | C1-C2-C4-C5 -60°; C5-C6-N7-C8 24°; C6-N7-C8-C9 -174°; C15-C16-C17-C18 132°; N7 on C8 equatorial | 0.078 |
| 3 | C1-C2-C4-C5 -41°; C5-C6-N7-C8 -17°; C6-N7-C8-C9 -151°; C15-C16-C17-C18 -99°; N7 on C8 equatorial | 0.090 |
| 4 | C1-C2-C4-C5 -22°; C5-C6-N7-C8 33°; C6-N7-C8-C9 43°; C15-C16-C17-C18 -18°; N7 on C8 equatorial | 0.162 |
| 5 | C1-C2-C4-C5 -29°; C5-C6-N7-C8 161°; C6-N7-C8-C9 78°; C15-C16-C17-C18 -85°; N7 on C8 equatorial | 0.164 |

CN([C@@H]1CCc2cccnc2C1)[C@H]1CNCS1

| conformer | shape | ΔE (eV) |
| --- | --- | --- |
| 1 | C1-N2-C3-C4 180°; C1-N2-C13-C14 -52° | 0.000 |
| 2 | C1-N2-C3-C4 -79°; C1-N2-C13-C14 -64° | 0.004 |
| 3 | C1-N2-C3-C4 71°; C1-N2-C13-C14 -59° | 0.004 |
| 4 | C1-N2-C3-C4 38°; C1-N2-C13-C14 166° | 0.031 |
| 5 | C1-N2-C3-C4 54°; C1-N2-C13-C14 -177° | 0.094 |

CC(=O)Cc1cccc(/C=C/OC(F)(F)F)c1

| conformer | shape | ΔE (eV) |
| --- | --- | --- |
| 1 | C1-C2-C4-C5 80°; C2-C4-C5-C6 -116°; C8-C9-C10-C11 163°; C10-C11-O12-C13 166°; C11-O12-C13-F14 61° | 0.000 |
| 2 | C1-C2-C4-C5 -79°; C2-C4-C5-C6 116°; C8-C9-C10-C11 168°; C10-C11-O12-C13 167°; C11-O12-C13-F14 61° | 0.005 |
| 3 | C1-C2-C4-C5 65°; C2-C4-C5-C6 -111°; C8-C9-C10-C11 -18°; C10-C11-O12-C13 166°; C11-O12-C13-F14 -180° | 0.012 |
| 4 | C1-C2-C4-C5 62°; C2-C4-C5-C6 66°; C8-C9-C10-C11 160°; C10-C11-O12-C13 171°; C11-O12-C13-F14 -59° | 0.014 |
| 5 | C1-C2-C4-C5 63°; C2-C4-C5-C6 67°; C8-C9-C10-C11 -21°; C10-C11-O12-C13 166°; C11-O12-C13-F14 -179° | 0.015 |